Geometry (calculated, isolated molecules, Å, at the energy minimum)

19
C6H11NO
C 1.543 0.918 -1.402
H 2.300 -0.061 0.337
C -0.841 -0.965 -0.862
H 0.507 -1.738 0.653
C -1.975 0.609 2.197
H -2.536 0.335 3.076
O 1.006 2.016 -0.695
C 0.397 -0.925 -0.057
C -1.465 -0.328 1.404
H 0.938 0.688 -2.287
H 0.206 1.680 -0.267
C 1.694 -0.322 -0.533
N -0.715 0.000 0.245
H -1.601 -1.387 1.618
H -1.834 1.657 1.974
H -1.516 -1.797 -0.704
H -0.874 -0.520 -1.844
H 2.525 1.224 -1.759
H 2.240 -1.086 -1.094

Structure: C=CN1C[C@H]1CCO

21
C8H7F3O3
H -0.239 2.842 1.086
C -0.062 -0.104 -0.339
C 0.664 -3.627 0.148
H -1.031 3.961 -1.353
O 0.462 -2.230 0.397
C -0.547 1.960 -0.886
C -0.242 1.984 0.438
F 1.683 -0.358 2.200
F 0.510 1.261 2.990
C 0.106 -1.525 -0.680
H -0.251 -4.078 -0.225
H -0.233 3.082 -2.664
F -0.389 -0.671 2.697
O -0.440 0.696 -1.364
H 1.456 -3.765 -0.583
O -0.056 -1.979 -1.782
H -1.925 2.757 -2.293
C 0.472 0.202 2.168
H 0.943 -4.052 1.105
C -0.958 3.001 -1.856
C 0.076 0.642 0.797

Structure: COC(=O)c1oc(C)cc1C(F)(F)F

22
C7H10O5
H 3.360 -2.194 0.369
H -1.341 3.474 0.736
C -1.334 -1.031 -1.302
C 3.298 -1.129 0.158
H 4.234 -0.761 -0.244
H -1.467 -1.167 0.801
H -0.656 2.701 2.176
O -2.063 1.571 1.148
C -1.211 0.870 0.392
O 2.320 -0.878 -0.858
H -2.880 -0.426 0.030
O 0.799 -1.838 0.480
C -1.796 -0.468 0.028
H -2.350 3.267 2.195
H 3.033 -0.598 1.068
O -0.116 1.268 0.077
O -2.143 -1.507 -2.065
H 0.365 -0.004 -2.076
C 1.085 -1.280 -0.550
H 0.289 -1.719 -2.473
C -1.560 2.839 1.590
C 0.133 -0.991 -1.678

Structure: COC(=O)CC(=O)CC(=O)OC

24
C7H13ClN2O
C -1.022 -0.229 1.436
H -2.431 -0.595 -1.735
C 1.184 -0.746 0.219
H 2.247 -0.617 0.408
H -2.881 -0.892 0.609
H -1.547 -1.944 0.208
H -0.110 -1.276 -1.953
Cl 1.269 0.275 2.776
H 2.217 1.497 0.857
N 2.297 1.790 -0.103
H 2.550 2.756 -0.218
H -1.501 -0.396 2.400
C -1.712 -0.173 -1.029
H 0.428 -1.734 1.967
C -0.331 -0.245 -1.663
H -1.000 0.850 1.275
H -0.289 0.379 -2.551
N 0.729 0.198 -0.771
C 1.290 1.434 -0.980
C -1.831 -0.891 0.313
O 0.957 2.156 -1.905
C 0.408 -0.732 1.543
H 1.058 -1.742 -0.212
H -1.979 0.877 -0.891

Structure: NC(=O)N1CCCC[C@H](Cl)C1

22
C10H8N2O2
N -1.625 -1.284 -0.210
H -0.796 -1.846 -0.286
C 0.859 0.100 -0.691
N -3.097 -3.134 2.296
H 0.682 -0.728 -1.365
C -2.889 -1.959 -0.046
O 3.015 -0.754 -2.363
H -3.009 -2.714 -0.820
C 1.393 2.298 0.942
H 3.362 2.260 0.072
H 4.129 0.726 -1.576
C 2.383 1.799 0.100
H 1.596 3.149 1.576
C -0.127 0.593 0.152
C -1.499 0.007 0.230
C 3.166 0.188 -1.620
C -3.021 -2.607 1.270
H -3.679 -1.219 -0.148
C 0.142 1.701 0.963
H -0.648 2.076 1.598
C 2.115 0.706 -0.717
O -2.451 0.642 0.641

Structure: N#CCNC(=O)c1cccc(C=O)c1

21
C7H9NO4
C 1.019 -2.819 -1.231
O 0.237 0.870 2.239
O 0.006 0.158 0.108
C 0.087 -2.112 -0.546
H -0.597 -1.391 1.338
O -1.154 -2.346 -1.058
H -1.173 4.653 0.326
H 1.149 -1.277 1.077
H -1.891 -3.500 -2.605
H -0.873 3.218 2.192
C 0.176 -1.187 0.599
C 0.312 -3.543 -2.243
C -0.993 -3.214 -2.089
C 0.057 1.085 1.067
O -0.119 2.278 0.510
H 2.077 -2.822 -1.038
H 0.718 -4.213 -2.978
H 0.879 3.366 1.959
N -0.279 4.616 0.793
C -0.086 3.387 1.463
H 0.448 4.792 0.116

Structure: NCOC(=O)OCc1ccco1